Reaction energies, computed (isolated molecules, 298.15 K, ±0.7 kcal/mol)

reaction: heat of reaction (kcal/mol)
C#Cc1ncccc1C(C)(C)C + chlorine, ClCl → C#Cc1nc(Cl)ccc1C(C)(C)C + hydrogen chloride, Cl: -30.6
C#Cc1ncccc1C(C)(C)C + nitric acid, O[N+](=O)[O-] → C#Cc1nc([N+](=O)[O-])ccc1C(C)(C)C + water, O: -28.7
COCCN=C(C)OC + methane, C → CCN=C(C)OC + dimethyl ether, COC: 6.2
COCCN=C(C)OC + methane, C → ethane, CC + COC=NCCOC: 7.4
O=C(CCO)Cc1ccc(F)cc1 + nitric acid, O[N+](=O)[O-] → O=C(CCO)Cc1ccc(F)cc1[N+](=O)[O-] + water, O: -28.1
O=C(CCO)Cc1ccc(F)cc1 → C=CC(=O)Cc1ccc(F)cc1 + water, O: 10.8
C=CC=C(S)C(=O)C(=O)O → C=CC=C(S)C=O + carbon dioxide, O=C=O: -12.8
C=CC=C(S)C(=O)C(=O)O + hydrogen bromide, Br → C=CCC(S)(Br)C(=O)C(=O)O: -5.2
NCc1nc2ccc(C=O)cc2[nH]1 + hydrogen cyanide, C#N → N#CC(O)c1ccc2nc(CN)[nH]c2c1: -7.6
NCc1nc2ccc(C=O)cc2[nH]1 + chlorine, ClCl → NCc1nc2ccc(C=O)c(Cl)c2[nH]1 + hydrogen chloride, Cl: -27.4
C#CCNC(=O)OCN + methane, C → propyne, C#CC + CNC(=O)OCN: 0.0
C#CCNC(=O)OCN + water, O → aminomethylacetylene, C#CCN + NCOC(=O)O: 6.2
C=CC=COC(C=C)C1CCC1 + hydrogen chloride, Cl → C=CC=COC(CCCl)C1CCC1: -15.1
C=CC=COC(C=C)C1CCC1 + bromine, BrBr → C=CC(OC=CC(Br)CBr)C1CCC1: -25.0
O=[N+]([O-])c1cnc(S)cn1 + 3 hydrogen, [H][H] → Nc1cnc(S)cn1 + 2 water, O: -118.4
O=[N+]([O-])c1cnc(S)cn1 + chlorine, ClCl → O=[N+]([O-])c1ncc(S)nc1Cl + hydrogen chloride, Cl: -24.2
C#CCNC(=O)Cc1ccc(N)cc1 + nitric acid, O[N+](=O)[O-] → C#CCNC(=O)Cc1ccc(N)c([N+](=O)[O-])c1 + water, O: -31.4
C#CCNC(=O)Cc1ccc(N)cc1 + nitric acid, O[N+](=O)[O-] → C#CCNC(=O)Cc1ccc(N)cc1[N+](=O)[O-] + water, O: -29.5
CC(=O)NCNc1cccc(C(F)(F)F)c1 + methane, C → ethane, CC + O=CNCNc1cccc(C(F)(F)F)c1: 10.9
CC(=O)NCNc1cccc(C(F)(F)F)c1 + nitric acid, O[N+](=O)[O-] → CC(=O)NCNc1cc(C(F)(F)F)ccc1[N+](=O)[O-] + water, O: -29.4
CC(=O)Oc1cccnc1Cc1ccccc1 + chlorine, ClCl → O=C(CCl)Oc1cccnc1Cc1ccccc1 + hydrogen chloride, Cl: -23.1
CC(=O)Oc1cccnc1Cc1ccccc1 + methane, C → ethane, CC + O=COc1cccnc1Cc1ccccc1: 11.3
2-carbamoylpyridine, NC(=O)c1ccccn1 + water, O → ammonia, N + 2-carboxypyridine, O=C(O)c1ccccn1: 3.5
2-carbamoylpyridine, NC(=O)c1ccccn1 + chlorine, ClCl → NC(=O)c1ncccc1Cl + hydrogen chloride, Cl: -22.4